**Calculated reaction energies (gas phase, 298.15 K, ±3 kJ/mol)**

| reaction | heat of reaction (kJ/mol) | Gibbs energy of reaction (kJ/mol) |
| --- | --- | --- |
| C#CC(=O)C(C)O + [H][H] -> C#CC(O)C(C)O | -70 | -32 |
| C#CC(O)C(O)CCl + Cl -> C#CC(O)C(C)O + ClCl | 116 | 113 |
| C#CC(C)O + CCO -> C#CC(O)C(C)O + C | -34 | -23 |
| C#C + CC(O)C(C)O -> C#CC(O)C(C)O + C | -18 | -18 |
| C=CC(O)C(C)O -> C#CC(O)C(C)O + [H][H] | 178 | 141 |
| C#CC(O)C(C)=O + [H][H] -> C#CC(O)C(C)O | -67 | -27 |
| C#CC(O)(Cl)C(C)O + Cl -> C#CC(O)C(C)O + ClCl | 132 | 128 |
| C#CC=C(C)O + O -> C#CC(O)C(C)O | 8 | 55 |
| CCC(=O)NCN + 2 O -> CCC(=O)NC[N+](=O)[O-] + 3 [H][H] | 443 | 428 |
| CC(Cl)C(=O)NC[N+](=O)[O-] + Cl -> CCC(=O)NC[N+](=O)[O-] + ClCl | 121 | 116 |
| CCC(=O)NC(Cl)[N+](=O)[O-] + Cl -> CCC(=O)NC[N+](=O)[O-] + ClCl | 99 | 96 |
| CCC + O=CNC[N+](=O)[O-] -> CCC(=O)NC[N+](=O)[O-] + C | -43 | -37 |
| CCC(=O)O + NC[N+](=O)[O-] -> CCC(=O)NC[N+](=O)[O-] + O | -15 | -9 |
| NC(=O)CC(=O)OC(F)Cl + Cl -> NC(=O)CC(=O)OCF + ClCl | 117 | 114 |
| CCC(N)=O + O=COCF -> NC(=O)CC(=O)OCF + C | -40 | -27 |
| N + O=C(O)CC(=O)OCF -> NC(=O)CC(=O)OCF + O | -15 | -14 |
| NC(=O)C(Cl)C(=O)OCF + Cl -> NC(=O)CC(=O)OCF + ClCl | 92 | 91 |
| NC(=O)CC(=O)O + OCF -> NC(=O)CC(=O)OCF + O | 2 | 8 |
| CC(=O)OCF + CC(N)=O -> NC(=O)CC(=O)OCF + C | -7 | 10 |
| COC1CCC(O)(OC)CC1 -> COC1CCC(=O)CC1 + CO | 41 | -15 |
| CN=C1CCC(OC)CC1 + O -> COC1CCC(=O)CC1 + CN | 0 | -5 |
| O=C1CCC(OCCl)CC1 + Cl -> COC1CCC(=O)CC1 + ClCl | 134 | 131 |
| COC1CCC(O)(O)CC1 -> COC1CCC(=O)CC1 + O | 30 | -21 |
| COC1CCC(=O)C(Cl)C1 + Cl -> COC1CCC(=O)CC1 + ClCl | 116 | 114 |
| COC1CCC(=NO)CC1 + O -> COC1CCC(=O)CC1 + NO | 46 | 39 |
| COC1CCC(O)CC1 -> COC1CCC(=O)CC1 + [H][H] | 61 | 23 |
| COC1CCC(O)(C#N)CC1 -> COC1CCC(=O)CC1 + C#N | 52 | 4 |
| COC(=N)C(Cl)C#N + Cl -> COC(=N)CC#N + ClCl | 93 | 91 |
| N#CCC(=N)OCCl + Cl -> COC(=N)CC#N + ClCl | 121 | 119 |
| CCC#N + COC=N -> COC(=N)CC#N + C | -15 | -8 |
| COC(=N)CC(N)=O -> COC(=N)CC#N + O | 87 | 39 |
| C#N + CCC(=N)OC -> COC(=N)CC#N + C | -25 | -23 |
| COC(N)CC#N -> COC(=N)CC#N + [H][H] | 70 | 33 |
| NS(=O)(=O)CC1(Cl)CC1 + Cl -> NS(=O)(=O)CC1CC1 + ClCl | 116 | 111 |
| CCCCS(N)(=O)=O -> NS(=O)(=O)CC1CC1 + [H][H] | 152 | 121 |
| NS(=O)(=O)C(Cl)C1CC1 + Cl -> NS(=O)(=O)CC1CC1 + ClCl | 109 | 106 |
| CC1CC1 + CS(N)(=O)=O -> NS(=O)(=O)CC1CC1 + C | -15 | -6 |
| CC(C)CS(N)(=O)=O -> NS(=O)(=O)CC1CC1 + [H][H] | 155 | 122 |
| CC(CO)C[N+](=O)[O-] -> C=C(C)C[N+](=O)[O-] + O | 40 | -11 |
| CC1(C[N+](=O)[O-])CC=CCC1 -> C=C(C)C[N+](=O)[O-] + C=CC=C | 169 | 103 |
| CC(C)(O)C[N+](=O)[O-] -> C=C(C)C[N+](=O)[O-] + O | 64 | 13 |
| CC(CCl)C[N+](=O)[O-] -> C=C(C)C[N+](=O)[O-] + Cl | 58 | 12 |
| CC(C)(Cl)C[N+](=O)[O-] -> C=C(C)C[N+](=O)[O-] + Cl | 69 | 21 |
| CC(CBr)C[N+](=O)[O-] -> C=C(C)C[N+](=O)[O-] + Br | 67 | 20 |
| C=C(C)C(Cl)[N+](=O)[O-] + Cl -> C=C(C)C[N+](=O)[O-] + ClCl | 104 | 101 |
| C=CC[N+](=O)[O-] + CC -> C=C(C)C[N+](=O)[O-] + C | -27 | -23 |
| C=C + Cc1ncccc1F -> C=Cc1ncccc1F + C | -26 | -19 |
| C=Cc1nc([N+](=O)[O-])ccc1F + O -> C=Cc1ncccc1F + O[N+](=O)[O-] | 119 | 114 |
| Fc1cccnc1CCBr -> C=Cc1ncccc1F + Br | 65 | 20 |
| Fc1cccnc1C(Br)CBr -> C=Cc1ncccc1F + BrBr | 110 | 63 |
| CCc1ncccc1F -> C=Cc1ncccc1F + [H][H] | 120 | 85 |
| CC(O)c1ncccc1F -> C=Cc1ncccc1F + O | 48 | 0 |
| Fc1cccnc1C1CC=CCC1 -> C=Cc1ncccc1F + C=CC=C | 158 | 97 |
| CC(Br)c1ncccc1F -> C=Cc1ncccc1F + Br | 66 | 21 |
| C#Cc1nc(C(=O)O)cs1 + O -> C#Cc1nc(C=O)cs1 + OO | 363 | 357 |
| C#Cc1nc(C(O)O)cs1 -> C#Cc1nc(C=O)cs1 + O | 20 | -27 |
| C#Cc1nc(C(O)C#N)cs1 -> C#Cc1nc(C=O)cs1 + C#N | 45 | -1 |
| C#Cc1nc(C)cs1 + C=O -> C#Cc1nc(C=O)cs1 + C | -41 | -35 |
| C#Cc1nc(CO)cs1 -> C#Cc1nc(C=O)cs1 + [H][H] | 69 | 34 |
| C#Cc1nc(C=O)c([N+](=O)[O-])s1 + O -> C#Cc1nc(C=O)cs1 + O[N+](=O)[O-] | 69 | 65 |
| C#Cc1nc(C=O)c(Cl)s1 + Cl -> C#Cc1nc(C=O)cs1 + ClCl | 93 | 91 |
| C#Cc1nc(C(O)OC)cs1 -> C#Cc1nc(C=O)cs1 + CO | 41 | -12 |
| CC(S)CNC(=O)CCl + Cl -> CC(=O)NCC(C)S + ClCl | 112 | 107 |
| CC + CC(S)CNC=O -> CC(=O)NCC(C)S + C | -37 | -37 |
| CC(=O)O + CC(S)CN -> CC(=O)NCC(C)S + O | -26 | -22 |
| CC(=O)NCC(S)CCl + Cl -> CC(=O)NCC(C)S + ClCl | 114 | 111 |
| CCNC(C)=O + CCS -> CC(=O)NCC(C)S + C | -26 | -15 |
| CC + CNC(=O)CC#N -> CCNC(=O)CC#N + C | -20 | -14 |
| CC(Cl)NC(=O)CC#N + Cl -> CCNC(=O)CC#N + ClCl | 128 | 125 |
| CCN + N#CCC(=O)O -> CCNC(=O)CC#N + O | -45 | -40 |
| CCNC(=O)CC(N)=O -> CCNC(=O)CC#N + O | 84 | 35 |
| C#N + CCNC(=O)CC -> CCNC(=O)CC#N + C | -38 | -35 |
| CCNC(=O)C(Cl)C#N + Cl -> CCNC(=O)CC#N + ClCl | 83 | 81 |
| C#C + Cc1csc(C)n1 -> C#Cc1csc(C)n1 + C | -21 | -20 |
| C=Cc1csc(C)n1 -> C#Cc1csc(C)n1 + [H][H] | 185 | 147 |
| C#Cc1csc(CCl)n1 + Cl -> C#Cc1csc(C)n1 + ClCl | 105 | 100 |
| C#Cc1nc(C)sc1[N+](=O)[O-] + O -> C#Cc1csc(C)n1 + O[N+](=O)[O-] | 92 | 87 |
| C#Cc1nc(C)sc1Cl + Cl -> C#Cc1csc(C)n1 + ClCl | 102 | 100 |